Calculated acidities (isolated molecules, 298.15 K, ±0.03 eV):

COC(=O)C1CCN(S)CC1:

ion formed: atom; deprotonation enthalpy (eV)
- COC(=O)C1CCN([S-])CC1: S; 15.208
- COC(=O)[C-]1CCN(S)CC1: C; 15.854

Cc1cc(S(=O)(=O)Nc2ccnnc2)ncn1:

- Cc1cc(S(=O)(=O)[N-]c2ccnnc2)ncn1: N; 13.773